A relaxed molecule: computed positions (Å); atoms in the order of the SMILES, hydrogens last

**N=C=NCOC(F)(F)F**

| atom | x (Å) | y (Å) | z (Å) |
| --- | --- | --- | --- |
| N1 | 1.52 | 1.51 | 1.73 |
| C2 | 0.68 | 0.64 | 1.59 |
| N3 | -0.08 | -0.32 | 1.59 |
| C4 | -0.37 | -1.15 | 0.47 |
| O5 | 0.36 | -0.80 | -0.72 |
| C6 | -0.29 | 0.02 | -1.57 |
| F7 | -0.71 | 1.15 | -0.98 |
| F8 | 0.53 | 0.33 | -2.55 |
| F9 | -1.38 | -0.56 | -2.09 |
| H10 | 1.24 | 2.47 | 1.56 |
| H11 | -1.44 | -1.12 | 0.27 |
| H12 | -0.06 | -2.17 | 0.69 |